Computed electron affinities of radicals (isolated molecules, 298.15 K, ±2 kJ/mol)

radical                     anion                        electron affinity (kJ/mol)
CC#CC([O])(CCl)OC           CC#CC([O-])(CCl)OC           298.6
CC#CCC([NH])(O)OC           CC#CCC([NH-])(O)OC           178.3
CC#CCC(N)([O])OC            CC#CCC(N)([O-])OC            258.1
CC#CCC([O])(O)OC            CC#CCC([O-])(O)OC            307.0
CC#CCC([O])(OC)[Si](C)(C)C  CC#CCC([O-])(OC)[Si](C)(C)C  198.9
CC#CCC([O])OC               CC#CCC([O-])OC               243.9